Relaxed molecules, calculated positions (Å). Atoms in no particular order

atom x y z
O1 0.30 0.21 -0.77
H2 0.56 -2.29 -1.09
O3 -0.90 0.73 -2.54
F4 -4.06 3.30 -2.14
N5 0.55 0.63 0.57
H6 -0.36 2.83 -0.34
F7 -3.62 1.32 -1.41
C8 -3.36 2.62 -1.26
H9 0.26 -2.76 0.60
H10 3.59 -1.65 2.43
C11 2.89 -2.30 1.90
C12 1.42 -0.13 1.10
H13 3.42 -3.22 1.66
C14 -1.17 2.16 -0.62
P15 2.36 -1.49 0.34
H16 1.49 -3.61 -0.36
C17 1.02 -2.64 -0.17
O18 -2.06 2.91 -1.43
H19 2.05 -2.54 2.56
H20 -1.64 1.81 0.29
C21 -0.61 0.99 -1.42
F22 -3.79 2.95 -0.03
H23 1.66 0.17 2.12

Bonds of each atom but hydrogen, with their lengths:
O1: N5 1.43, C21 1.36
O3: C21 1.19
F4: C8 1.31
N5: O1 1.43, C12 1.27
F7: C8 1.33
C8: F4 1.31, F7 1.33, O18 1.34, F22 1.34
C11: H10 1.09, H13 1.09, P15 1.84, H19 1.09
C12: N5 1.27, P15 1.82, H23 1.09
C14: H6 1.09, O18 1.42, H20 1.08, C21 1.52
P15: C11 1.84, C12 1.82, C17 1.84
C17: H2 1.09, H9 1.09, P15 1.84, H16 1.09
O18: C8 1.34, C14 1.42
C21: O1 1.36, O3 1.19, C14 1.52
F22: C8 1.34

Double bonds: O3=C21, N5=C12

C12=N5 Z: P15 and O1 on the same side

SMILES: CP(C)/C=N\OC(=O)COC(F)(F)F

Atoms in the order of the SMILES: C11, P15, C17, C12, N5, O1, C21, O3, C14, O18, C8, F7, F4, F22

atom x y z
H1 -2.07 -2.88 -0.27
F2 0.33 2.97 0.98
C3 -1.23 -0.87 0.13
F4 1.96 2.78 -0.47
H5 0.21 -0.19 1.62
H6 -2.14 -0.51 0.58
H7 0.96 -0.76 -1.15
N8 1.22 -0.29 -0.28
H9 -0.23 -2.76 -0.40
C10 0.02 -0.17 0.55
C11 0.48 0.98 -0.24
C12 -1.19 -2.25 -0.35
H13 1.88 1.73 1.22
O14 -1.32 -1.15 -1.26
C15 1.22 2.09 0.44
H16 -0.10 1.27 -1.10

Bonds of each atom but hydrogen, with their lengths:
F2: C15 1.36
C3: H6 1.08, C10 1.49, C12 1.46, O14 1.42
F4: C15 1.36
N8: H7 1.02, C10 1.46, C11 1.47
C10: C3 1.49, H5 1.09, N8 1.46, C11 1.47
C11: N8 1.47, C10 1.47, C15 1.50, H16 1.08
C12: H1 1.09, C3 1.46, H9 1.09, O14 1.43
O14: C3 1.42, C12 1.43
C15: F2 1.36, F4 1.36, C11 1.50, H13 1.08

SMILES: FC(F)[C@H]1N[C@@H]1[C@@H]1CO1

Atoms in the order of the SMILES: F2, C15, F4, C11, N8, C10, C3, C12, O14